## Calculated effects of one substituent (gas phase, 298.15 K, ±0.03 eV)

### Bond dissociation enthalpy

substituent: molecule; product; bond dissociation enthalpy (eV)
- dimethylamino: CN(C)c1nc2ccc(C(=O)O)cc2[nH]1; CN(C)C1=Nc2ccc(C(=O)O)cc2[N]1 + [H]; 3.666
- amino: Nc1nc2ccc(C(=O)O)cc2[nH]1; NC1=Nc2ccc(C(=O)O)cc2[N]1 + [H]; 3.849
- methylthio: CSc1nc2ccc(C(=O)O)cc2[nH]1; CSC1=Nc2ccc(C(=O)O)cc2[N]1 + [H]; 4.099
- mercapto: O=C(O)c1ccc2nc(S)[nH]c2c1; O=C(O)c1ccc2c(c1)[N]C(S)=N2 + [H]; 4.135
- methoxy: COc1nc2ccc(C(=O)O)cc2[nH]1; COC1=Nc2ccc(C(=O)O)cc2[N]1 + [H]; 4.155
- acetamido: CC(=O)Nc1nc2ccc(C(=O)O)cc2[nH]1; CC(=O)NC1=Nc2ccc(C(=O)O)cc2[N]1 + [H]; 4.234
- vinyl: C=Cc1nc2ccc(C(=O)O)cc2[nH]1; C=CC1=Nc2ccc(C(=O)O)cc2[N]1 + [H]; 4.241
- cyclopropyl: O=C(O)c1ccc2nc(C3CC3)[nH]c2c1; O=C(O)c1ccc2c(c1)[N]C(C1CC1)=N2 + [H]; 4.266
- tert-butyl: CC(C)(C)c1nc2ccc(C(=O)O)cc2[nH]1; CC(C)(C)C1=Nc2ccc(C(=O)O)cc2[N]1 + [H]; 4.316
- bromo: O=C(O)c1ccc2nc(Br)[nH]c2c1; O=C(O)c1ccc2c(c1)[N]C(Br)=N2 + [H]; 4.327
- ethyl: CCc1nc2ccc(C(=O)O)cc2[nH]1; CCC1=Nc2ccc(C(=O)O)cc2[N]1 + [H]; 4.331
- hydroxymethyl: O=C(O)c1ccc2nc(CO)[nH]c2c1; O=C(O)c1ccc2c(c1)[N]C(CO)=N2 + [H]; 4.343
- ethynyl: C#Cc1nc2ccc(C(=O)O)cc2[nH]1; C#CC1=Nc2ccc(C(=O)O)cc2[N]1 + [H]; 4.378
- acetoxy: CC(=O)Oc1nc2ccc(C(=O)O)cc2[nH]1; CC(=O)OC1=Nc2ccc(C(=O)O)cc2[N]1 + [H]; 4.381
- trifluoromethyl: O=C(O)c1ccc2nc(C(F)(F)F)[nH]c2c1; O=C(O)c1ccc2c(c1)[N]C(C(F)(F)F)=N2 + [H]; 4.449
- methylsulfonyl: CS(=O)(=O)c1nc2ccc(C(=O)O)cc2[nH]1; CS(=O)(=O)C1=Nc2ccc(C(=O)O)cc2[N]1 + [H]; 4.513
- nitro: O=C(O)c1ccc2nc([N+](=O)[O-])[nH]c2c1; O=C(O)c1ccc2c(c1)[N]C([N+](=O)[O-])=N2 + [H]; 4.533
- formyl: O=Cc1nc2ccc(C(=O)O)cc2[nH]1; O=CC1=Nc2ccc(C(=O)O)cc2[N]1 + [H]; 4.600
- carboxy: O=C(O)c1ccc2nc(C(=O)O)[nH]c2c1; O=C(O)C1=Nc2ccc(C(=O)O)cc2[N]1 + [H]; 4.638
- carbamoyl: NC(=O)c1nc2ccc(C(=O)O)cc2[nH]1; NC(=O)C1=Nc2ccc(C(=O)O)cc2[N]1 + [H]; 4.671

- acetyl: C#CC1CCN(C(C)=O)C(=O)C1; C#C[C]1CCN(C(C)=O)C(=O)C1 + [H]; 3.721
- methoxycarbonyl: C#CC1CCN(C(=O)OC)C(=O)C1; C#C[C]1CCN(C(=O)OC)C(=O)C1 + [H]; 3.737
- phenyl: C#CC1CCN(c2ccccc2)C(=O)C1; C#C[C]1CCN(c2ccccc2)C(=O)C1 + [H]; 3.746
- tert-butyl: C#CC1CCN(C(C)(C)C)C(=O)C1; C#C[C]1CCN(C(C)(C)C)C(=O)C1 + [H]; 3.746
- isopropyl: C#CC1CCN(C(C)C)C(=O)C1; C#C[C]1CCN(C(C)C)C(=O)C1 + [H]; 3.752
- methylsulfonyl: C#CC1CCN(S(C)(=O)=O)C(=O)C1; C#C[C]1CCN(S(C)(=O)=O)C(=O)C1 + [H]; 3.763
- H: C#CC1CCNC(=O)C1; C#C[C]1CCNC(=O)C1 + [H]; 3.775
- cyclopropyl: C#CC1CCN(C2CC2)C(=O)C1; C#C[C]1CCN(C2CC2)C(=O)C1 + [H]; 3.778
- ethynyl: C#CC1CCN(C#C)C(=O)C1; C#C[C]1CCN(C#C)C(=O)C1 + [H]; 3.781
- ethyl: C#CC1CCN(CC)C(=O)C1; C#C[C]1CCN(CC)C(=O)C1 + [H]; 3.784
- amino: C#CC1CCN(N)C(=O)C1; C#C[C]1CCN(N)C(=O)C1 + [H]; 3.786
- hydroxymethyl: C#CC1CCN(CO)C(=O)C1; C#C[C]1CCN(CO)C(=O)C1 + [H]; 3.788
- methylthio: C#CC1CCN(SC)C(=O)C1; C#C[C]1CCN(SC)C(=O)C1 + [H]; 3.790
- benzyl: C#CC1CCN(Cc2ccccc2)C(=O)C1; C#C[C]1CCN(Cc2ccccc2)C(=O)C1 + [H]; 3.792
- formyl: C#CC1CCN(C=O)C(=O)C1; C#C[C]1CCN(C=O)C(=O)C1 + [H]; 3.792
- methoxy: C#CC1CCN(OC)C(=O)C1; C#C[C]1CCN(OC)C(=O)C1 + [H]; 3.793
- bromo: C#CC1CCN(Br)C(=O)C1; C#C[C]1CCN(Br)C(=O)C1 + [H]; 3.796
- acetamido: C#CC1CCN(NC(C)=O)C(=O)C1; C#C[C]1CCN(NC(C)=O)C(=O)C1 + [H]; 3.797
- fluoro: C#CC1CCN(F)C(=O)C1; C#C[C]1CCN(F)C(=O)C1 + [H]; 3.798
- nitro: C#CC1CCN([N+](=O)[O-])C(=O)C1; C#C[C]1CCN([N+](=O)[O-])C(=O)C1 + [H]; 3.802

### Hydrogenation of the C=O bond with [H][H]

substituent: molecule; product; reaction enthalpy (eV)
- cyano: N#CCC(C=O)Oc1ccccc1; N#CCC(CO)Oc1ccccc1; -0.957
- H: CC(C=O)Oc1ccccc1; CC(CO)Oc1ccccc1; -0.867
- methyl: CCC(C=O)Oc1ccccc1; CCC(CO)Oc1ccccc1; -0.834
- ethyl: CCCC(C=O)Oc1ccccc1; CCCC(CO)Oc1ccccc1; -0.833
- isopropyl: CC(C)CC(C=O)Oc1ccccc1; CC(C)CC(CO)Oc1ccccc1; -0.830
- tert-butyl: CC(C)(C)CC(C=O)Oc1ccccc1; CC(C)(C)CC(CO)Oc1ccccc1; -0.815